## Conformers, calculated (gas phase, atoms numbered as in the SMILES, hydrogens last, from a machine-learned potential, ±0.004 eV)

### CO[C@@H]1SCc2cnncc2[C@@H]1/C(Br)=C\C1CCC1

conformer: shape | relative energy (eV)
- 1: C1-O2-C3-S4 -74°; C11-C12-C13-Br14 141°; C13-C15-C16-C17 124° | 0.000
- 2: C1-O2-C3-S4 -73°; C11-C12-C13-Br14 142°; C13-C15-C16-C17 124° | 0.057
- 3: C1-O2-C3-S4 -72°; C11-C12-C13-Br14 -47°; C13-C15-C16-C17 78° | 0.105
- 4: C1-O2-C3-S4 -72°; C11-C12-C13-Br14 -49°; C13-C15-C16-C17 176° | 0.115
- 5: C1-O2-C3-S4 -73°; C11-C12-C13-Br14 -41°; C13-C15-C16-C17 118° | 0.135

### CO[C@@H]1SCc2cnncc2[C@H]1/C(Br)=C/C1CCC1

- 1: C1-O2-C3-S4 -70°; C11-C12-C13-Br14 -161°; C13-C15-C16-C17 -126° | 0.000
- 2: C1-O2-C3-S4 -70°; C11-C12-C13-Br14 -159°; C13-C15-C16-C17 136° | 0.039
- 3: C1-O2-C3-S4 -70°; C11-C12-C13-Br14 -161°; C13-C15-C16-C17 95° | 0.061
- 4: C1-O2-C3-S4 -78°; C11-C12-C13-Br14 61°; C13-C15-C16-C17 126° | 0.088

### CO[C@@H]1SCc2cnncc2[C@H]1/C(Br)=C\C1CCC1

- 1: C1-O2-C3-S4 -70°; C11-C12-C13-Br14 -152°; C13-C15-C16-C17 143° | 0.000
- 2: C1-O2-C3-S4 -70°; C11-C12-C13-Br14 -151°; C13-C15-C16-C17 -119° | 0.001
- 3: C1-O2-C3-S4 -78°; C11-C12-C13-Br14 54°; C13-C15-C16-C17 140° | 0.040
- 4: C1-O2-C3-S4 -77°; C11-C12-C13-Br14 60°; C13-C15-C16-C17 86° | 0.061

### C#C[C@@]12CCN(C#N)[C@]1(N(C)C(C)(C)C)OC[C@]2(C)Cl

- 1: N6-C9-N10-C11 61°; C9-N10-C12-C13 -174° | 0.000
- 2: N6-C9-N10-C11 42°; C9-N10-C12-C13 52° | 0.020
- 3: N6-C9-N10-C11 -165°; C9-N10-C12-C13 67° | 0.097
- 4: N6-C9-N10-C11 -104°; C9-N10-C12-C13 27° | 0.105

### O=C(C[C@@]1(CCO)C[C@H]1C(=O)NB(O)O)[C@@H]1CCNO1

- 1: O1-C2-C3-C4 12°; C2-C3-C4-C5 70°; C3-C4-C5-C6 59°; C4-C5-C6-O7 171°; C5-C6-O7-H27 172°; hydrogen bond O15-H···O11 1.84 Å | 0.000
- 2: O1-C2-C3-C4 -12°; C2-C3-C4-C5 -66°; C3-C4-C5-C6 -171°; C4-C5-C6-O7 76°; C5-C6-O7-H27 171°; hydrogen bond O15-H···O11 1.86 Å; hydrogen bond N19-H···O1 2.29 Å | 0.082
- 3: O1-C2-C3-C4 10°; C2-C3-C4-C5 -68°; C3-C4-C5-C6 -51°; C4-C5-C6-O7 -56°; C5-C6-O7-H27 -176°; hydrogen bond O15-H···O7 1.82 Å | 0.167
- 4: O1-C2-C3-C4 109°; C2-C3-C4-C5 -52°; C3-C4-C5-C6 -58°; C4-C5-C6-O7 -170°; C5-C6-O7-H27 -165°; hydrogen bond O14-H···O11 1.86 Å | 0.209

### O=C(C[C@@]1(CCO)C[C@H]1C(=O)NB(O)O)[C@H]1CCNO1

- 1: O1-C2-C3-C4 -13°; C2-C3-C4-C5 68°; C3-C4-C5-C6 73°; C4-C5-C6-O7 -68°; C5-C6-O7-H27 -176°; hydrogen bond O14-H···O11 1.82 Å | 0.000
- 2: O1-C2-C3-C4 -4°; C2-C3-C4-C5 77°; C3-C4-C5-C6 70°; C4-C5-C6-O7 177°; C5-C6-O7-H27 63° | 0.245